Reaction enthalpies from bond strengths, calculated (gas phase, 298.15 K, bond dissociation enthalpies in kJ/mol, ±2 kJ/mol):

CS(=O)(=O)C1CCC([N+](=O)[O-])C1 + ammonia, N -> NS(=O)(=O)C1CCC([N+](=O)[O-])C1 + methane, C; broken S-C in CS(=O)(=O)C1CCC([N+](=O)[O-])C1 302.0, N-H in ammonia, N 448.6; formed S-N in NS(=O)(=O)C1CCC([N+](=O)[O-])C1 327.2, C-H in methane, C 438.0; ΔH 750.6 - 765.2 = -14.6 kJ/mol

O=Cc1coc(F)n1 + chloromethane, CCl -> methane, C + O=Cc1nc(F)oc1Cl; broken H-C in O=Cc1coc(F)n1 516.2, C-Cl in chloromethane, CCl 349.7; formed H-C in methane, C 438.0, C-Cl in O=Cc1nc(F)oc1Cl 426.9; ΔH 865.9 - 864.9 = 1.0 kJ/mol